Geometry (computed, isolated molecules, Å, at the energy minimum):

27
C9H13NO4
C 0.904 0.415 -1.902
H -0.229 0.144 2.324
H -3.614 -1.340 1.958
H -1.484 -0.450 -0.878
C 0.632 1.151 -0.825
C -1.754 -0.650 1.228
O -2.606 -1.104 3.957
H -3.392 -1.264 0.109
C -1.546 -0.569 3.703
H -0.780 1.044 4.870
C 3.090 0.859 -4.771
H 2.584 1.703 -5.236
H 3.928 1.249 -4.198
H 0.495 -0.548 -2.154
C -0.882 -0.434 0.031
H 3.436 0.172 -5.535
C -3.003 -1.109 1.104
O 1.686 -0.952 -4.030
H 0.422 -0.207 4.534
O -0.230 0.826 0.171
C -0.626 -0.030 4.772
H -0.875 -0.505 5.715
H 1.098 2.111 -0.665
O 1.812 0.940 -2.809
N -1.080 -0.383 2.426
H -0.118 -1.216 -0.034
C 2.132 0.150 -3.865

Structure: C=C(CO/C=C/OC(C)=O)NC(C)=O